## Computed effects of one substituent (isolated molecules, 298.15 K, ±0.02 eV)

### Bond dissociation enthalpy

substituent	molecule	product	bond dissociation enthalpy (eV)
amino	NC1C=CC=C1	NC1C=[C]C=C1 + [H]	4.963
methoxy	COC1C=CC=C1	COC1C=[C]C=C1 + [H]	4.980
phenoxy	C1=CC(Oc2ccccc2)C=C1	[C]1=CC(Oc2ccccc2)C=C1 + [H]	4.990
tert-butyl	CC(C)(C)C1C=CC=C1	CC(C)(C)C1C=[C]C=C1 + [H]	4.994
cyclopropyl	C1=CC(C2CC2)C=C1	[C]1=CC(C2CC2)C=C1 + [H]	4.995
benzyl	C1=CC(Cc2ccccc2)C=C1	[C]1=CC(Cc2ccccc2)C=C1 + [H]	4.996
allyl	C=CCC1C=CC=C1	C=CCC1C=[C]C=C1 + [H]	4.997
methylthio	CSC1C=CC=C1	CSC1C=[C]C=C1 + [H]	4.999
phenyl	C1=CC(c2ccccc2)C=C1	[C]1=CC(c2ccccc2)C=C1 + [H]	5.003
2-hydroxyethyl	OCCC1C=CC=C1	OCCC1C=[C]C=C1 + [H]	5.006
acetyl	CC(=O)C1C=CC=C1	CC(=O)C1C=[C]C=C1 + [H]	5.014
bromo	BrC1C=CC=C1	BrC1C=[C]C=C1 + [H]	5.024

substituent	molecule	product	bond dissociation enthalpy (eV)
cyano	N#Cc1cccc(S(=O)(=O)NCS)c1	N#Cc1c[c]ccc1 + O=[S](=O)NCS	3.637
bromo	O=S(=O)(NCS)c1cccc(Br)c1	O=[S](=O)NCS + Brc1c[c]ccc1	3.662
formyl	O=Cc1cccc(S(=O)(=O)NCS)c1	O=Cc1c[c]ccc1 + O=[S](=O)NCS	3.662
nitro	O=[N+]([O-])c1cccc(S(=O)(=O)NCS)c1	O=[N+]([O-])c1c[c]ccc1 + O=[S](=O)NCS	3.666
fluoro	O=S(=O)(NCS)c1cccc(F)c1	O=[S](=O)NCS + Fc1c[c]ccc1	3.668
methylsulfonyl	CS(=O)(=O)c1cccc(S(=O)(=O)NCS)c1	CS(=O)(=O)c1c[c]ccc1 + O=[S](=O)NCS	3.677
hydroxymethyl	O=S(=O)(NCS)c1cccc(CO)c1	O=[S](=O)NCS + OCc1c[c]ccc1	3.699
carboxy	O=C(O)c1cccc(S(=O)(=O)NCS)c1	O=C(O)c1c[c]ccc1 + O=[S](=O)NCS	3.705
vinyl	C=Cc1cccc(S(=O)(=O)NCS)c1	C=Cc1c[c]ccc1 + O=[S](=O)NCS	3.708
isopropyl	CC(C)c1cccc(S(=O)(=O)NCS)c1	CC(C)c1c[c]ccc1 + O=[S](=O)NCS	3.722
tert-butyl	CC(C)(C)c1cccc(S(=O)(=O)NCS)c1	CC(C)(C)c1c[c]ccc1 + O=[S](=O)NCS	3.737
dimethylamino	CN(C)c1cccc(S(=O)(=O)NCS)c1	CN(C)c1c[c]ccc1 + O=[S](=O)NCS	3.750

### Proton affinity

substituent	molecule	product	proton affinity (eV)
chloro	CC(C)c1cc(Cl)n[nH]1	CC(C)c1cc(Cl)[nH+][nH]1	9.338
hydroxy	CC(C)c1cc(O)n[nH]1	CC(C)c1cc(O)[nH+][nH]1	9.562
methoxycarbonyl	COC(=O)c1cc(C(C)C)[nH]n1	COC(=O)c1cc(C(C)C)[nH][nH+]1	9.566
H	CC(C)c1ccn[nH]1	CC(C)c1cc[nH+][nH]1	9.576
hydroxymethyl	CC(C)c1cc(CO)n[nH]1	CC(C)c1cc(CO)[nH+][nH]1	9.821
carboxymethyl	CC(C)c1cc(CC(=O)O)n[nH]1	CC(C)c1cc(CC(=O)O)[nH+][nH]1	9.880